# Computed bonds broken and formed (isolated molecules, 298.15 K, bond dissociation enthalpies in kJ/mol, from a machine-learned potential, ±2 kJ/mol)

N#Cc1ccc(C(F)CS)cc1 + C → Cc1ccc(C#N)cc1 + FCCS
Broken: C-C in N#Cc1ccc(C(F)CS)cc1 430.1, C-H in C 438.0
Formed: C-C in Cc1ccc(C#N)cc1 435.8, C-H in FCCS 412.5
ΔH = 868.1 - 848.3 = 19.8 kJ/mol